Calculated enthalpies of isomers (isolated molecules, 298.15 K)

C3H9BrOSi (±0.3 kcal/mol)

{"isomer": "CC[SiH2]OCBr", "delta_h_relative_to_the_lowest_isomer_listed_kcal_per_mol": 0.0}
{"isomer": "OC[C@H](Br)C[SiH3]", "delta_h_relative_to_the_lowest_isomer_listed_kcal_per_mol": 27.6}
{"isomer": "OC[C@H]([SiH3])CBr", "delta_h_relative_to_the_lowest_isomer_listed_kcal_per_mol": 30.6}

C8H15NO2 (±0.2 kcal/mol)

{"isomer": "N[C@H]1CC[C@@H]2OC[C@H](CO)[C@H]12", "delta_h_relative_to_the_lowest_isomer_listed_kcal_per_mol": 0.0}
{"isomer": "N[C@H]1CC[C@@H]2OC[C@@H](CO)[C@H]12", "delta_h_relative_to_the_lowest_isomer_listed_kcal_per_mol": 0.6}
{"isomer": "N[C@H]1CC[C@H]2OC[C@@H](CO)[C@@H]12", "delta_h_relative_to_the_lowest_isomer_listed_kcal_per_mol": 2.5}
{"isomer": "N[C@H]1CC[C@@H]2OC[C@H](CO)[C@@H]12", "delta_h_relative_to_the_lowest_isomer_listed_kcal_per_mol": 14.0}

C8H12O3 (±0.2 kcal/mol)

{"isomer": "C=C/C=C(/OC)C(=O)CCO", "delta_h_relative_to_the_lowest_isomer_listed_kcal_per_mol": 0.0}
{"isomer": "C=C/C=C(\\OC)C(=O)CCO", "delta_h_relative_to_the_lowest_isomer_listed_kcal_per_mol": 1.1}

C9H11N5S (±0.7 kcal/mol)

{"isomer": "CCSc1nnc2nc(C)c(C)nc2n1", "delta_h_relative_to_the_lowest_isomer_listed_kcal_per_mol": 0.0}
{"isomer": "C(#C[C@H]1C[C@H]2NCS[C@H]2N1)c1ncn[nH]1", "delta_h_relative_to_the_lowest_isomer_listed_kcal_per_mol": 32.2}
{"isomer": "CN(c1nccnn1)[C@]1(C#CCN)CS1", "delta_h_relative_to_the_lowest_isomer_listed_kcal_per_mol": 66.9}

C9H14 (±0.19 kcal/mol)

{"isomer": "C/C=C/C=C/C=C/CC", "delta_h_relative_to_the_lowest_isomer_listed_kcal_per_mol": 0.0}
{"isomer": "C/C=C/C=C/C=C\\CC", "delta_h_relative_to_the_lowest_isomer_listed_kcal_per_mol": 1.2}
{"isomer": "C/C=C/C=C\\C=C\\CC", "delta_h_relative_to_the_lowest_isomer_listed_kcal_per_mol": 1.4}
{"isomer": "C/C=C/C=C\\C=C/CC", "delta_h_relative_to_the_lowest_isomer_listed_kcal_per_mol": 2.8}

C11H8F4O2 (±0.3 kcal/mol)

{"isomer": "O=C(/C=C/F)OCc1ccc(C(F)(F)F)cc1", "delta_h_relative_to_the_lowest_isomer_listed_kcal_per_mol": 0.0}
{"isomer": "O=C(/C=C\\F)OCc1ccc(C(F)(F)F)cc1", "delta_h_relative_to_the_lowest_isomer_listed_kcal_per_mol": 2.9}

C14H25BF3NO4S (±0.3 kcal/mol)

{"isomer": "CO[C@H]1[C@H](C(C)C)[C@@H](SC)[C@]1([C@@H](C)[C@H](/C=N/O)B(O)O)C(F)(F)F", "delta_h_relative_to_the_lowest_isomer_listed_kcal_per_mol": 0.0}
{"isomer": "CO[C@H]1[C@H](C(C)C)[C@@H](SC)[C@@]1([C@H](C)[C@H](/C=N/O)B(O)O)C(F)(F)F", "delta_h_relative_to_the_lowest_isomer_listed_kcal_per_mol": 0.3}
{"isomer": "CO[C@H]1[C@H](C(C)C)[C@H](SC)[C@]1([C@@H](C)[C@@H](/C=N/O)B(O)O)C(F)(F)F", "delta_h_relative_to_the_lowest_isomer_listed_kcal_per_mol": 4.7}
{"isomer": "CO[C@H]1[C@H](C(C)C)[C@H](SC)[C@@]1([C@H](C)[C@@H](/C=N/O)B(O)O)C(F)(F)F", "delta_h_relative_to_the_lowest_isomer_listed_kcal_per_mol": 6.9}

C18H31N3O2 (±0.3 kcal/mol)

{"isomer": "CCO[C@H](O)[C@H]1CCC[C@@H]2[C@H]1C[C@@]1([C@](C)(N)C#N)NCCC[C@@H]21", "delta_h_relative_to_the_lowest_isomer_listed_kcal_per_mol": 0.0}
{"isomer": "CCO[C@H](O)[C@H]1CCC[C@H]2[C@H]1C[C@@]1([C@](C)(N)C#N)NCCC[C@H]21", "delta_h_relative_to_the_lowest_isomer_listed_kcal_per_mol": 10.2}
{"isomer": "CCO[C@H](O)[C@H]1CCC[C@@H]2[C@H]1C[C@]1([C@@](C)(N)C#N)NCCC[C@@H]21", "delta_h_relative_to_the_lowest_isomer_listed_kcal_per_mol": 10.2}
{"isomer": "CCO[C@H](O)[C@H]1CCC[C@H]2[C@@H]1C[C@]1([C@](C)(N)C#N)NCCC[C@@H]21", "delta_h_relative_to_the_lowest_isomer_listed_kcal_per_mol": 15.9}